Calculated geometry of N#C[C@@]1(C(F)(F)F)CN(/C=N/O)[C@@](S)(C(=O)O)C1, C8H8F3N3O3S (gas phase, Å, at the energy minimum)

Rotational constants (GHz): 0.494, 0.298, 0.255

26
N#C[C@@]1(C(F)(F)F)CN(/C=N/O)[C@@](S)(C(=O)O)C1 C8H8F3N3O3S
H -2.48 2.12 -0.46
H 1.24 1.57 -1.04
C 1.06 1.14 -0.05
F 3.18 -1.76 -0.97
O -0.00 2.04 2.32
C -0.94 1.44 1.59
H -2.85 -0.26 0.21
N -0.75 -0.37 -0.02
O -2.06 1.23 1.97
H -0.40 2.25 3.17
C 2.82 -0.48 -0.90
N -2.21 -1.84 -0.99
S -1.25 2.21 -0.98
H -3.60 -2.93 -1.60
C 1.80 -0.80 1.29
F 3.83 0.21 -0.38
N 1.98 -1.15 2.38
H 0.32 -0.91 -1.76
C 0.35 -1.05 -0.68
O -3.58 -2.15 -1.04
C 1.55 -0.32 -0.07
C -0.46 1.04 0.19
C -2.04 -0.80 -0.27
F 2.63 -0.05 -2.15
H 0.32 -2.11 -0.45
H 1.56 1.75 0.69